Geometry, computed (gas phase, Å, at the energy minimum)

CC(=O)Nc1nncn1B(O)O, C4H7BN4O3

19
CC(=O)Nc1nncn1B(O)O
C -0.56 2.26 2.20
C -0.54 1.35 1.00
O -1.02 1.68 -0.08
N 0.05 0.14 1.21
C -0.16 -1.02 0.45
N -0.60 -2.11 1.01
N -0.57 -3.10 0.05
C -0.10 -2.56 -1.03
N 0.19 -1.22 -0.86
B 0.79 -0.38 -1.92
O 1.43 -1.09 -2.88
O 0.72 0.96 -1.94
H 0.40 2.25 2.71
H -0.79 3.27 1.88
H -1.32 1.92 2.90
H 0.26 -0.09 2.17
H 0.04 -3.05 -1.97
H 1.75 -0.52 -3.58
H 0.06 1.32 -1.33

Rotational constants (GHz): 1.358, 0.815, 0.541

COC[C@@]1(C#N)S[C@@H](OC)C[C@@](Cl)(C(F)(F)F)[C@@H]1N, C10H14ClF3N2O2S

33
COC[C@@]1(C#N)S[C@@H](OC)C[C@@](Cl)(C(F)(F)F)[C@@H]1N
C 4.30 -0.69 0.86
O 3.10 -0.44 0.16
C 2.06 -0.11 1.04
C 0.82 0.26 0.21
C 1.12 1.48 -0.56
N 1.36 2.44 -1.15
S 0.54 -1.14 -0.92
C -1.06 -0.58 -1.59
O -1.51 -1.51 -2.52
C -0.85 -1.42 -3.77
C -2.09 -0.49 -0.49
C -1.77 0.59 0.55
Cl -1.98 2.20 -0.21
C -2.85 0.49 1.64
F -2.81 1.49 2.53
F -2.69 -0.65 2.33
F -4.07 0.48 1.12
C -0.36 0.48 1.20
N 0.01 1.57 2.08
H 4.62 0.19 1.41
H 4.18 -1.53 1.55
H 5.05 -0.95 0.11
H 2.33 0.74 1.68
H 1.80 -0.96 1.68
H -0.91 0.40 -2.06
H 0.22 -1.61 -3.67
H -1.01 -0.43 -4.21
H -1.30 -2.17 -4.41
H -3.06 -0.28 -0.93
H -2.14 -1.46 0.01
H -0.39 -0.44 1.79
H -0.08 2.46 1.60
H -0.59 1.60 2.89

Rotational constants (GHz): 0.414, 0.264, 0.211

COC[C@@]1(C#N)S[C@@H](OC)C[C@@](Cl)(C(F)(F)F)[C@H]1N, C10H14ClF3N2O2S

33
COC[C@@]1(C#N)S[C@@H](OC)C[C@@](Cl)(C(F)(F)F)[C@H]1N
C 0.44 -1.11 -4.26
O 0.24 -1.19 -2.87
C 0.86 -0.13 -2.20
C 0.57 -0.30 -0.70
C 1.29 -1.52 -0.28
N 1.95 -2.42 0.00
S 1.31 1.13 0.15
C 0.82 0.63 1.85
O 1.30 1.57 2.75
C 2.69 1.44 3.02
C -0.69 0.60 1.96
C -1.35 -0.43 1.05
Cl -0.96 -2.08 1.64
C -2.88 -0.31 1.22
F -3.27 -0.65 2.44
F -3.53 -1.08 0.35
F -3.30 0.95 1.03
C -0.97 -0.34 -0.46
N -1.53 0.81 -1.14
H 0.02 -0.18 -4.66
H -0.07 -1.96 -4.71
H 1.50 -1.15 -4.51
H 1.95 -0.15 -2.35
H 0.46 0.83 -2.53
H 1.26 -0.36 2.04
H 3.28 1.59 2.12
H 2.93 2.20 3.75
H 2.90 0.45 3.43
H -1.06 1.60 1.72
H -0.95 0.38 2.99
H -1.34 -1.24 -0.94
H -1.33 1.67 -0.66
H -2.53 0.71 -1.25

Rotational constants (GHz): 0.356, 0.307, 0.222